**Enthalpies of isomers, calculated (isolated molecules, 298.15 K, ±1.2 kJ/mol)**

C15H27NO

isomer,enthalpy above the lowest of these (kJ/mol)
C1CC[C@@H]2CC[C@]2(NCCOC2CCC2)CC1,0.0
C1CC[C@@H]2CC[C@@]2(NCCOC2CCC2)CC1,16.7

C3H4ClFO

isomer,enthalpy above the lowest of these (kJ/mol)
O=C(CF)CCl,0.0
F[C@@H](Cl)[C@@H]1CO1,88.5